Calculated positions (Å), relaxed molecules. Atoms in the order of the SMILES, hydrogens last

## O[C@H](CF)[C@H](O)Cc1ccccc1

C2 [C@H]: H15, C3, C5 anticlockwise seen from O1
C5 [C@H]: H18, O6, C7 anticlockwise seen from C2

O1: at (0.844, 2.039, 1.339)
C2: at (0.732, 1.595, -0.007)
C3: at (1.356, 2.602, -0.940)
F4: at (2.687, 2.780, -0.558)
C5: at (-0.754, 1.428, -0.286)
O6: at (-1.427, 2.660, -0.102)
C7: at (-1.383, 0.334, 0.580)
C8: at (-0.800, -1.027, 0.319)
C9: at (-1.163, -1.745, -0.822)
C10: at (-0.595, -2.984, -1.094)
C11: at (0.345, -3.526, -0.223)
C12: at (0.712, -2.821, 0.917)
C13: at (0.144, -1.580, 1.184)
H14: at (1.749, 2.331, 1.471)
H15: at (1.239, 0.634, -0.131)
H16: at (1.348, 2.244, -1.968)
H17: at (0.859, 3.567, -0.869)
H18: at (-0.882, 1.168, -1.339)
H19: at (-1.178, 2.975, 0.772)
H20: at (-2.453, 0.337, 0.372)
H21: at (-1.247, 0.606, 1.627)
H22: at (-1.902, -1.331, -1.497)
H23: at (-0.892, -3.529, -1.979)
H24: at (0.785, -4.491, -0.431)
H25: at (1.439, -3.237, 1.600)
H26: at (0.435, -1.028, 2.068)

## NCC1=CC(=O)OC1=O

N1: at (-1.134, -1.804, -0.527)
C2: at (0.164, -1.381, -0.024)
C3: at (0.208, 0.097, 0.136)
C4: at (-0.748, 1.017, 0.001)
C5: at (-0.153, 2.345, 0.268)
O6: at (-0.650, 3.426, 0.255)
O7: at (1.194, 2.158, 0.567)
C8: at (1.465, 0.810, 0.497)
O9: at (2.548, 0.357, 0.702)
H10: at (-1.234, -2.804, -0.438)
H11: at (-1.220, -1.587, -1.510)
H12: at (1.020, -1.681, -0.638)
H13: at (0.327, -1.831, 0.957)
H14: at (-1.787, 0.879, -0.245)

## COc1ccc(CC(=O)/N=C\F)cc1

N10=C11 Z: C8 and F12 on the same side

C1: at (-1.894, -0.344, -3.482)
O2: at (-2.228, -0.648, -2.141)
C3: at (-1.417, -0.143, -1.176)
C4: at (-0.302, 0.654, -1.421)
C5: at (0.459, 1.116, -0.350)
C6: at (0.128, 0.803, 0.963)
C7: at (1.002, 1.266, 2.099)
C8: at (2.229, 0.390, 2.235)
O9: at (3.362, 0.781, 2.128)
N10: at (1.930, -0.948, 2.596)
C11: at (1.909, -1.866, 1.755)
F12: at (2.148, -1.696, 0.450)
C13: at (-0.996, 0.005, 1.190)
C14: at (-1.762, -0.464, 0.137)
H15: at (-1.933, 0.732, -3.664)
H16: at (-2.640, -0.840, -4.094)
H17: at (-0.904, -0.721, -3.737)
H18: at (-0.015, 0.919, -2.426)
H19: at (1.331, 1.726, -0.549)
H20: at (0.450, 1.222, 3.038)
H21: at (1.355, 2.283, 1.943)
H22: at (1.695, -2.898, 1.992)
H23: at (-1.272, -0.250, 2.205)
H24: at (-2.636, -1.077, 0.308)

## NC(=O)[C@H]1N[C@H]1C(F)F

N1: at (-0.669, 0.426, 2.275)
C2: at (0.210, 0.401, 1.247)
O3: at (1.352, -0.008, 1.356)
C4: at (-0.313, 0.942, -0.048)
N5: at (0.672, 1.244, -1.084)
C6: at (-0.211, 0.100, -1.271)
C7: at (0.322, -1.293, -1.199)
F8: at (0.785, -1.657, -2.424)
F9: at (-0.698, -2.144, -0.895)
H10: at (-1.634, 0.647, 2.126)
H11: at (-0.396, -0.007, 3.139)
H12: at (-1.141, 1.635, 0.017)
H13: at (1.570, 0.917, -0.730)
H14: at (-0.965, 0.227, -2.037)
H15: at (1.118, -1.430, -0.471)